Geometry (computed, isolated molecules, Å, at the energy minimum)

38
C16H17F5
C 3.0905 3.9428 1.2120
H -0.4234 -2.2361 -0.6986
H 3.1741 4.9738 1.5560
H 1.0508 4.1331 0.6079
H 1.4876 4.6673 -1.7776
H 3.2175 4.4538 -1.5164
F -0.7613 -4.5336 -0.1441
H -1.6615 0.4299 0.1373
H 4.0569 3.6479 0.8015
F -4.9206 -2.7907 1.1347
H 3.8127 2.1710 -1.0637
F -0.8001 -3.6598 1.8532
C -0.8830 -0.2387 -0.2174
C -3.0732 -3.2190 -0.9152
C -1.5629 -4.2864 0.9254
C -1.1781 -1.5349 -0.3690
C 0.4184 0.3879 -0.4721
C 0.6098 1.7184 -0.0862
C 2.6890 0.3615 -1.2905
C 1.4793 -0.2853 -1.0841
H 2.3656 5.7677 -0.7071
C 2.8616 1.6836 -0.8940
C -2.5287 -2.0678 -0.1123
H -3.2574 -1.3271 0.1878
F -4.3323 -4.8251 1.5278
F -3.5450 -3.2278 2.7332
H 2.8834 3.3071 2.0717
H -4.1182 -3.2024 -1.1819
C 2.2802 4.7312 -1.0332
H 1.3619 -1.3102 -1.4069
C -2.7355 -3.4248 0.5326
H -0.2093 2.2479 0.3876
H -1.8726 -5.2460 1.3364
H 3.5039 -0.1664 -1.7661
C 1.9939 3.8161 0.1560
C -3.8859 -3.5592 1.4854
C 1.8189 2.3805 -0.2833
H -2.4068 -3.6807 -1.6266

Structure: CC(C)c1cccc(/C=C/[C@H]2C[C@]2(C(F)F)C(F)(F)F)c1